# Geometry (calculated, gas phase, Å, at the energy minimum)

32
C10H18O3S
H 0.1533 3.2950 1.0275
C -0.0020 -0.8308 -2.2025
O 1.9163 -2.9156 1.8087
H 0.3802 -1.4079 -3.0324
H -1.2791 3.6326 -2.3852
C 0.1721 1.0631 -0.5776
H 2.2045 -0.0347 1.7475
C -1.0903 2.5923 -2.1235
H 0.2710 -4.6553 0.2864
C -0.2903 -1.6597 2.3982
H -2.0418 2.1476 -1.8237
O 1.1453 1.0952 0.4635
C 1.3247 -0.1468 1.1152
C 0.1332 -0.4678 1.9744
H -0.9603 -1.1238 -1.7906
O 0.1270 -4.1078 3.0623
H -0.4296 0.4048 2.2918
C -0.5636 3.3261 0.2114
S 0.5268 -3.1774 2.0491
C -0.0823 2.5128 -0.9838
H -1.1545 -1.7749 3.0376
H -0.7684 0.6369 -0.1960
H 1.6196 0.5033 -2.1326
H 0.0455 -2.9622 -0.2472
H 1.5374 -0.9445 0.4042
H -1.2608 -3.8114 0.6501
H -0.7448 2.0725 -3.0147
C -0.1883 -3.6969 0.5195
H -1.5176 2.9356 0.5741
C 0.6607 0.2159 -1.7135
H -0.7198 4.3657 -0.0753
H 0.8758 2.9180 -1.3230
SMILES: C=C[C@@H](OC/C=C\S(C)(=O)=O)C(C)C